Calculated bond lengths and angles (isolated molecules, atoms numbered as in the SMILES, hydrogens last):

**O=CN1C[C@H](S)CC1=O**

{"bond": "O1=C2", "length_angstrom": 1.207}
{"bond": "C2-N3", "length_angstrom": 1.380}
{"bond": "N3-C4", "length_angstrom": 1.457}
{"bond": "C4-C5", "length_angstrom": 1.532}
{"bond": "C5-S6", "length_angstrom": 1.802}
{"bond": "C5-C7", "length_angstrom": 1.527}
{"bond": "C7-C8", "length_angstrom": 1.516}
{"bond": "C8=O9", "length_angstrom": 1.204}
{"bond": "C8-N3", "length_angstrom": 1.397}

{"angle": "O1-C2-N3", "value_degrees": 122.6}
{"angle": "C2-N3-C4", "value_degrees": 123.0}
{"angle": "C2-N3-C8", "value_degrees": 123.6}
{"angle": "C4-N3-C8", "value_degrees": 113.2}
{"angle": "N3-C4-C5", "value_degrees": 102.3}
{"angle": "C4-C5-S6", "value_degrees": 114.5}
{"angle": "C4-C5-C7", "value_degrees": 103.8}
{"angle": "S6-C5-C7", "value_degrees": 116.5}
{"angle": "C5-C7-C8", "value_degrees": 103.7}
{"angle": "C7-C8-O9", "value_degrees": 128.2}
{"angle": "C7-C8-N3", "value_degrees": 106.6}
{"angle": "O9-C8-N3", "value_degrees": 125.2}

**C=C(C)C1=CC(=O)OC1=O**

{"bond": "C1=C2", "length_angstrom": 1.341}
{"bond": "C2-C3", "length_angstrom": 1.501}
{"bond": "C2-C4", "length_angstrom": 1.456}
{"bond": "C4=C5", "length_angstrom": 1.344}
{"bond": "C5-C6", "length_angstrom": 1.473}
{"bond": "C6=O7", "length_angstrom": 1.190}
{"bond": "C6-O8", "length_angstrom": 1.387}
{"bond": "O8-C9", "length_angstrom": 1.379}
{"bond": "C9=O10", "length_angstrom": 1.191}
{"bond": "C9-C4", "length_angstrom": 1.502}

{"angle": "C1-C2-C3", "value_degrees": 122.4}
{"angle": "C1-C2-C4", "value_degrees": 121.6}
{"angle": "C3-C2-C4", "value_degrees": 116.0}
{"angle": "C2-C4-C5", "value_degrees": 127.9}
{"angle": "C2-C4-C9", "value_degrees": 125.8}
{"angle": "C5-C4-C9", "value_degrees": 106.4}
{"angle": "C4-C5-C6", "value_degrees": 109.0}
{"angle": "C5-C6-O7", "value_degrees": 130.2}
{"angle": "C5-C6-O8", "value_degrees": 107.7}
{"angle": "O7-C6-O8", "value_degrees": 122.1}
{"angle": "C6-O8-C9", "value_degrees": 108.7}
{"angle": "O8-C9-O10", "value_degrees": 121.6}
{"angle": "O8-C9-C4", "value_degrees": 108.2}
{"angle": "O10-C9-C4", "value_degrees": 130.2}